Distorted molecules: calculated positions (Å) and forces (kJ/mol/Å, ±0.9); atoms in the order of the SMILES, hydrogens last

O=C(Cc1ccc([N+](=O)[O-])cc1)c1ccncc1

Energy above the relaxed shape: 766.4 kJ/mol

atom x y z Fx Fy Fz
O1 -1.123 -1.988 2.177 -15.6 177.8 -231.1
C2 -1.269 -1.230 1.176 -11.1 241.9 530.5
C3 -1.407 0.341 1.384 113.3 -95.8 122.3
C4 0.052 1.049 1.018 -780.5 -528.6 310.8
C5 -0.104 1.991 0.175 98.5 877.8 -762.3
C6 1.046 2.751 -0.369 201.7 -1163.8 1065.6
C7 2.343 2.227 0.382 -515.8 157.4 -283.2
N8 3.560 2.987 -0.042 -177.8 -315.2 161.0
O9 3.295 3.909 -0.828 261.9 -71.7 110.0
O10 4.573 2.421 0.475 -28.2 277.4 -193.8
C11 2.235 1.096 1.242 598.1 200.2 -73.7
C12 1.094 0.467 1.575 261.6 -213.0 228.8
C13 -1.403 -1.677 -0.132 101.0 -420.3 -318.2
C14 -1.329 -3.120 -0.164 -108.6 260.6 -961.3
C15 -1.474 -3.762 -1.632 -33.9 1301.4 530.8
N16 -1.707 -2.824 -2.582 9.7 -1117.2 -124.3
C17 -1.701 -1.617 -2.484 133.7 524.3 78.4
C18 -1.402 -0.942 -1.372 -181.8 313.9 571.3
H19 -1.634 0.492 2.515 21.6 -8.7 -201.9
H20 -2.229 0.672 0.703 74.1 16.0 81.1
H21 -1.028 2.498 -0.370 110.8 -195.0 182.6
H22 1.110 3.489 -0.897 14.0 763.4 -581.0
H23 3.296 0.835 1.582 -172.5 -13.2 -4.5
H24 1.141 -0.432 2.310 -57.8 170.7 -150.9
H25 -1.258 -3.712 0.597 47.7 -290.7 443.5
H26 -1.454 -4.690 -1.679 0.5 -792.8 -142.6
H27 -1.613 -1.101 -3.349 -66.4 173.8 -281.0
H28 -1.620 0.208 -1.192 102.0 -230.4 -106.8

NC[C@@H]1C(=O)N[C@@H]1CC(=O)O

Energy above the relaxed shape: 92.6 kJ/mol

atom x y z Fx Fy Fz
N1 -1.061 -0.443 1.829 -23.5 322.0 272.2
C2 -1.892 -0.211 0.740 -243.7 -133.6 -282.9
C3 -1.174 -0.696 -0.535 -361.4 -115.5 4.7
C4 -0.327 -1.940 -0.281 5.1 -159.2 -64.8
O5 -0.520 -3.096 0.083 27.3 155.3 -3.5
N6 0.747 -1.276 -0.790 321.2 -229.7 -36.6
C7 0.035 -0.056 -1.064 274.4 219.4 146.4
C8 0.643 1.089 -0.210 -35.8 67.1 66.6
C9 2.082 1.416 -0.590 -220.7 -1.2 41.8
O10 2.780 0.799 -1.319 114.6 -127.5 -116.9
O11 2.464 2.538 -0.019 -23.4 98.7 92.4
H12 -1.544 -0.012 2.650 91.7 -50.5 -64.3
H13 -1.032 -1.381 2.022 26.3 -272.7 51.1
H14 -2.144 0.824 0.596 -2.0 58.9 28.0
H15 -2.927 -0.784 0.776 172.1 94.2 -5.0
H16 -1.918 -0.906 -1.356 58.8 19.2 83.2
H17 1.778 -1.605 -0.957 -267.6 103.7 31.0
H18 0.048 0.256 -2.079 -19.5 1.5 -100.1
H19 0.065 2.058 -0.337 52.7 -109.9 30.5
H20 0.661 0.802 0.900 -25.4 40.8 -152.9
H21 3.374 2.670 -0.253 79.1 18.9 -21.0

C=CC[C@@H](O)/C=C\C1CCC1

Energy above the relaxed shape: 36.1 kJ/mol

atom x y z Fx Fy Fz
C1 -0.869 -3.175 2.793 -1.7 -156.0 74.3
C2 -0.280 -2.485 1.845 96.5 -35.5 -127.9
C3 -0.521 -1.053 1.536 49.5 50.6 176.4
C4 -1.309 -0.845 0.300 -268.5 54.7 -12.0
O5 -2.618 -1.472 0.442 28.5 84.7 -32.3
C6 -1.635 0.626 0.020 102.9 -123.3 14.0
C7 -0.778 1.439 -0.589 -3.6 121.9 -12.5
C8 0.562 1.083 -1.150 6.7 48.4 22.6
C9 0.948 1.701 -2.542 60.5 -103.4 38.3
C10 2.384 1.887 -1.959 107.0 96.9 -203.2
C11 1.843 1.847 -0.552 -131.8 -62.5 10.5
H12 -0.691 -4.253 2.945 2.8 70.0 -18.9
H13 -1.513 -2.722 3.504 -61.0 42.9 41.8
H14 0.427 -3.031 1.196 -38.6 36.6 15.8
H15 -1.029 -0.582 2.408 12.6 -19.9 -61.4
H16 0.434 -0.544 1.440 21.2 15.1 -10.3
H17 -0.841 -1.304 -0.536 61.8 -28.5 -78.8
H18 -2.516 -2.340 0.815 26.5 -48.1 21.1
H19 -2.565 0.980 0.412 -37.2 7.8 16.5
H20 -1.074 2.517 -0.649 35.5 -88.0 -13.5
H21 0.708 -0.009 -1.132 14.4 43.7 -7.5
H22 0.457 2.656 -2.659 -17.7 15.7 -18.9
H23 0.839 1.052 -3.442 -3.3 61.0 65.0
H24 3.010 1.014 -2.224 -29.8 35.1 33.7
H25 2.940 2.810 -2.332 -61.0 -108.4 67.7
H26 1.528 2.834 -0.188 17.7 -27.7 -5.5
H27 2.391 1.299 0.210 10.2 16.2 5.0

C/C=C\CC(C)=O

Energy above the relaxed shape: 211.2 kJ/mol

atom x y z Fx Fy Fz
C1 0.788 1.990 -0.250 61.6 -57.3 -662.4
C2 0.993 0.854 -1.282 95.0 162.8 247.6
C3 0.248 -0.208 -1.315 -196.8 -325.1 -168.0
C4 -1.041 -0.407 -0.512 29.7 -722.5 -576.6
C5 -0.782 -1.627 0.408 29.6 576.0 188.5
C6 -0.147 -1.067 1.689 -135.3 -505.7 149.6
O7 -1.115 -2.731 0.258 -73.9 -313.8 -97.2
H8 -0.072 1.926 0.216 -404.1 -25.4 216.4
H9 0.815 2.868 -0.880 -36.5 62.1 6.0
H10 1.527 2.129 0.377 376.9 11.3 310.9
H11 1.920 0.864 -1.789 65.6 16.7 -77.1
H12 0.449 -1.090 -2.077 -20.7 187.5 162.9
H13 -1.866 -0.932 -1.304 184.5 183.4 181.0
H14 -1.402 0.402 -0.097 -169.2 372.5 235.3
H15 0.083 -2.046 2.249 15.0 126.2 -47.9
H16 -0.888 -0.650 2.375 24.7 83.5 -56.8
H17 0.759 -0.623 1.486 153.8 167.6 -12.4

C#C[C@@H]1C[C@@H]1/C=C\c1ccc(C#N)cc1

Energy above the relaxed shape: 53.1 kJ/mol

atom x y z Fx Fy Fz
C1 -1.264 1.988 4.537 3.6 -6.0 -4.0
C2 -0.751 1.065 3.953 -1.2 6.3 4.6
C3 -0.138 -0.025 3.244 7.4 -6.6 3.3
C4 1.237 0.158 2.657 217.6 -291.6 13.6
C5 0.046 0.055 1.735 9.0 -6.5 -3.0
C6 -0.427 1.243 1.005 1.8 2.2 -2.9
C7 -0.579 1.353 -0.324 1.2 -0.8 3.6
C8 -0.243 0.349 -1.342 -0.8 0.0 1.1
C9 -1.027 0.263 -2.498 -1.2 -0.2 -2.3
C10 -0.748 -0.664 -3.488 -0.5 0.3 0.0
C11 0.345 -1.522 -3.342 0.5 0.7 2.0
C12 0.645 -2.484 -4.362 -0.7 1.4 0.8
N13 0.889 -3.262 -5.184 0.4 -1.5 -1.6
C14 1.154 -1.432 -2.208 -2.9 1.5 -0.3
C15 0.861 -0.503 -1.222 2.3 -1.7 -1.5
H16 -1.714 2.793 5.062 -0.6 0.9 0.4
H17 -0.373 -1.006 3.628 -1.8 -1.5 -0.3
H18 1.683 1.133 2.773 14.3 -8.5 1.6
H19 2.054 -0.846 2.713 -249.0 313.6 -16.7
H20 -0.068 -0.890 1.225 -1.9 -0.7 -0.5
H21 -0.711 2.091 1.618 -0.2 -0.7 -0.4
H22 -1.019 2.268 -0.703 -0.5 0.4 0.1
H23 -1.872 0.930 -2.614 0.9 -0.7 0.2
H24 -1.364 -0.729 -4.373 0.4 -0.1 0.7
H25 2.011 -2.082 -2.112 1.1 -0.4 0.4
H26 1.512 -0.416 -0.365 0.6 0.1 1.2

COC(=O)CC(=O)N=[N+]=[N-]

Energy above the relaxed shape: 135.9 kJ/mol

atom x y z Fx Fy Fz
C1 2.908 0.304 0.162 -1.4 -1.7 2.2
O2 1.784 -0.587 0.128 11.6 1.0 0.6
C3 0.598 0.017 0.255 -5.2 -1.9 13.7
O4 0.448 1.203 0.376 9.2 -3.1 0.9
C5 -0.516 -1.005 0.249 120.5 -59.2 66.4
C6 -1.855 -0.325 0.197 168.3 -117.4 30.9
O7 -2.595 -0.194 1.136 -82.2 53.2 5.3
N8 -1.814 -0.052 -1.102 -323.1 186.2 -65.9
N9 -3.206 0.787 -1.160 -148.1 104.2 -94.2
N10 -4.148 1.382 -1.293 234.4 -144.4 31.4
H11 2.915 0.863 1.094 0.2 -0.4 -1.2
H12 2.859 0.999 -0.672 0.4 1.2 -0.7
H13 3.783 -0.330 0.085 0.0 0.4 -0.7
H14 -0.385 -1.666 -0.606 15.0 -9.5 11.3
H15 -0.455 -1.592 1.162 0.2 -8.5 -0.1

N[C@@H](CO)CB(O)O

Energy above the relaxed shape: 22.1 kJ/mol

atom x y z Fx Fy Fz
N1 0.570 -1.045 0.922 3.6 32.6 -4.8
C2 -0.289 -0.466 -0.119 -36.3 42.3 -52.1
C3 -1.762 -0.687 0.160 2.5 -6.0 3.4
O4 -1.973 -2.086 0.294 -1.9 -2.6 0.4
C5 -0.022 1.050 -0.349 311.4 -204.3 392.0
B6 1.551 1.323 -0.604 -63.8 15.6 -32.4
O7 2.552 0.486 -0.233 -20.4 2.3 9.7
O8 1.851 2.480 -1.263 15.7 3.2 -0.6
H9 0.359 -0.605 1.811 0.6 0.0 2.0
H10 0.342 -2.026 1.030 -2.5 4.2 -5.3
H11 -0.049 -0.998 -1.044 -1.5 -5.6 2.4
H12 -2.358 -0.278 -0.660 0.4 -0.6 -0.5
H13 -2.036 -0.162 1.084 0.0 -0.3 -1.2
H14 -2.901 -2.245 0.465 -1.8 -1.3 0.7
H15 -0.601 1.448 -1.067 -200.6 129.3 -237.9
H16 -0.243 1.542 0.637 -4.9 -8.8 -76.2
H17 2.164 -0.268 0.251 0.2 -2.6 0.2
H18 2.800 2.573 -1.376 -0.7 2.7 0.3

COC/C=N\C[S@@](C)=O

Energy above the relaxed shape: 44.9 kJ/mol

atom x y z Fx Fy Fz
C1 0.378 -2.266 -1.698 -105.4 99.5 162.0
O2 -0.011 -1.188 -2.530 64.3 125.7 73.9
C3 0.150 0.093 -1.806 -54.3 -103.8 -305.7
C4 -1.011 0.288 -0.929 -15.5 98.4 171.6
N5 -1.117 1.079 0.090 -188.6 -172.9 -131.4
C6 -0.034 1.790 0.512 365.6 123.2 -115.2
S7 1.005 0.828 1.706 44.4 -73.3 -86.0
C8 -0.278 0.551 2.887 8.5 -73.6 95.3
O9 1.291 -0.506 1.061 -26.5 95.6 45.2
H10 -0.321 -2.290 -0.813 75.7 -14.5 -51.6
H11 1.401 -2.190 -1.316 -7.8 9.6 -18.7
H12 0.224 -3.147 -2.248 0.2 -107.8 -73.1
H13 0.121 0.826 -2.650 -1.1 -26.0 69.3
H14 1.104 0.130 -1.354 81.7 -1.8 66.3
H15 -1.884 -0.282 -1.190 -33.1 -18.8 -12.7
H16 0.752 2.086 -0.326 -132.2 -51.6 145.5
H17 -0.270 2.699 1.036 -29.6 36.8 24.5
H18 -0.587 1.503 3.309 -12.7 6.5 -6.2
H19 -1.091 0.020 2.395 -1.4 9.2 13.0
H20 0.164 -0.068 3.704 -32.4 39.5 -66.1